Conformers (calculated, isolated molecules, atoms numbered as in the SMILES, hydrogens last, from a machine-learned potential, ±0.4 kJ/mol)

CN(C)/C=N/CC1CC1

{"conformer": "1", "shape": "C1-N2-C4-N5 8°; C4-N5-C6-C7 -111°; N5-C6-C7-C8 155°", "energy_above_the_lowest_kj_per_mol": 0.00}
{"conformer": "2", "shape": "C1-N2-C4-N5 -9°; C4-N5-C6-C7 -116°; N5-C6-C7-C8 156°", "energy_above_the_lowest_kj_per_mol": 0.11}
{"conformer": "3", "shape": "C1-N2-C4-N5 -156°; C4-N5-C6-C7 -127°; N5-C6-C7-C8 36°", "energy_above_the_lowest_kj_per_mol": 0.13}
{"conformer": "4", "shape": "C1-N2-C4-N5 9°; C4-N5-C6-C7 -115°; N5-C6-C7-C8 -82°", "energy_above_the_lowest_kj_per_mol": 1.19}

CN(C)C[C@H](CC=O)S(C)(=O)=O

{"conformer": "1", "shape": "C1-N2-C4-C5 -79°; N2-C4-C5-C6 -54°; C4-C5-C6-C7 81°; C5-C6-C7-O8 42°; C4-C5-S9-C10 -70°", "energy_above_the_lowest_kj_per_mol": 0.00}
{"conformer": "2", "shape": "C1-N2-C4-C5 -159°; N2-C4-C5-C6 -174°; C4-C5-C6-C7 155°; C5-C6-C7-O8 -31°; C4-C5-S9-C10 -83°", "energy_above_the_lowest_kj_per_mol": 0.32}
{"conformer": "3", "shape": "C1-N2-C4-C5 -72°; N2-C4-C5-C6 -46°; C4-C5-C6-C7 -45°; C5-C6-C7-O8 -18°; C4-C5-S9-C10 54°", "energy_above_the_lowest_kj_per_mol": 5.68}
{"conformer": "4", "shape": "C1-N2-C4-C5 -161°; N2-C4-C5-C6 -170°; C4-C5-C6-C7 77°; C5-C6-C7-O8 -118°; C4-C5-S9-C10 -76°", "energy_above_the_lowest_kj_per_mol": 5.94}
{"conformer": "5", "shape": "C1-N2-C4-C5 -173°; N2-C4-C5-C6 -179°; C4-C5-C6-C7 -64°; C5-C6-C7-O8 7°; C4-C5-S9-C10 28°", "energy_above_the_lowest_kj_per_mol": 6.31}